Bond dissociation enthalpy by substituent, computed (isolated molecules, 298.15 K, machine-learned potential, ±0.018 eV):

{"substituent": "H", "molecule": "CC(=O)OCC(C)OC(C)=O", "product": "[CH2]OC(C)=O + C[CH]OC(C)=O", "bond_dissociation_enthalpy_ev": 3.876}
{"substituent": "mercapto", "molecule": "CC(=O)OCC(C)OC(=O)CS", "product": "[CH2]OC(C)=O + C[CH]OC(=O)CS", "bond_dissociation_enthalpy_ev": 3.891}
{"substituent": "phenyl", "molecule": "CC(=O)OCC(C)OC(=O)Cc1ccccc1", "product": "[CH2]OC(C)=O + C[CH]OC(=O)Cc1ccccc1", "bond_dissociation_enthalpy_ev": 3.899}
{"substituent": "tert-butyl", "molecule": "CC(=O)OCC(C)OC(=O)CC(C)(C)C", "product": "[CH2]OC(C)=O + C[CH]OC(=O)CC(C)(C)C", "bond_dissociation_enthalpy_ev": 3.906}
{"substituent": "trifluoromethyl", "molecule": "CC(=O)OCC(C)OC(=O)CC(F)(F)F", "product": "[CH2]OC(C)=O + C[CH]OC(=O)CC(F)(F)F", "bond_dissociation_enthalpy_ev": 3.909}
{"substituent": "phenoxy", "molecule": "CC(=O)OCC(C)OC(=O)COc1ccccc1", "product": "[CH2]OC(C)=O + C[CH]OC(=O)COc1ccccc1", "bond_dissociation_enthalpy_ev": 3.924}

{"substituent": "propargyl", "molecule": "C#CCC(C)CN", "product": "C#CCC(C)C[NH] + [H]", "bond_dissociation_enthalpy_ev": 4.298}
{"substituent": "amino", "molecule": "CC(N)CN", "product": "CC(N)C[NH] + [H]", "bond_dissociation_enthalpy_ev": 4.312}
{"substituent": "2-hydroxyethyl", "molecule": "CC(CN)CCO", "product": "CC(C[NH])CCO + [H]", "bond_dissociation_enthalpy_ev": 4.338}
{"substituent": "phenyl", "molecule": "CC(CN)c1ccccc1", "product": "CC(C[NH])c1ccccc1 + [H]", "bond_dissociation_enthalpy_ev": 4.344}
{"substituent": "methylthio", "molecule": "CSC(C)CN", "product": "CSC(C)C[NH] + [H]", "bond_dissociation_enthalpy_ev": 4.348}
{"substituent": "cyano", "molecule": "CC(C#N)CN", "product": "CC(C#N)C[NH] + [H]", "bond_dissociation_enthalpy_ev": 4.352}
{"substituent": "formyl", "molecule": "CC(C=O)CN", "product": "CC(C=O)C[NH] + [H]", "bond_dissociation_enthalpy_ev": 4.353}
{"substituent": "4-methoxyphenyl", "molecule": "COc1ccc(C(C)CN)cc1", "product": "COc1ccc(C(C)C[NH])cc1 + [H]", "bond_dissociation_enthalpy_ev": 4.356}

{"substituent": "tert-butyl", "molecule": "CC(C)CCC(C)(C)C", "product": "C[CH]C + [CH2]CC(C)(C)C", "bond_dissociation_enthalpy_ev": 3.748}
{"substituent": "aminomethyl", "molecule": "CC(C)CCCN", "product": "C[CH]C + [CH2]CCN", "bond_dissociation_enthalpy_ev": 3.773}
{"substituent": "methyl", "molecule": "CCCC(C)C", "product": "[CH2]CC + C[CH]C", "bond_dissociation_enthalpy_ev": 3.773}
{"substituent": "cyclopropyl", "molecule": "CC(C)CCC1CC1", "product": "C[CH]C + [CH2]CC1CC1", "bond_dissociation_enthalpy_ev": 3.778}
{"substituent": "amino", "molecule": "CC(C)CCN", "product": "C[CH]C + [CH2]CN", "bond_dissociation_enthalpy_ev": 3.785}
{"substituent": "carboxy", "molecule": "CC(C)CCC(=O)O", "product": "C[CH]C + [CH2]CC(=O)O", "bond_dissociation_enthalpy_ev": 3.796}
{"substituent": "chloro", "molecule": "CC(C)CCCl", "product": "C[CH]C + [CH2]CCl", "bond_dissociation_enthalpy_ev": 3.796}
{"substituent": "phenyl", "molecule": "CC(C)CCc1ccccc1", "product": "C[CH]C + [CH2]Cc1ccccc1", "bond_dissociation_enthalpy_ev": 3.815}